**Reaction thermochemistry (computed, isolated molecules, 298.15 K, ±0.7 kcal/mol)**

{"reaction": "ethane (CC) + COC1CCCC1C = CCOC1CCCC1C + methane (C)", "type": "reverse of the exchange of groups with methane", "heat_of_reaction_kcal_per_mol": -5.9, "delta_g_kcal_per_mol": -5.1}
{"reaction": "CC(Cl)OC1CCCC1C + hydrogen chloride (Cl) = CCOC1CCCC1C + chlorine (ClCl)", "type": "reverse of the chlorination of a saturated carbon", "heat_of_reaction_kcal_per_mol": 35.3, "delta_g_kcal_per_mol": 34.2}
{"reaction": "CCOC1(Cl)CCCC1C + hydrogen chloride (Cl) = CCOC1CCCC1C + chlorine (ClCl)", "type": "reverse of the chlorination of a saturated carbon", "heat_of_reaction_kcal_per_mol": 36.2, "delta_g_kcal_per_mol": 34.8}
{"reaction": "ethane (CC) + COC1CCCC1SC = CCOC1CCCC1SC + methane (C)", "type": "reverse of the exchange of groups with methane", "heat_of_reaction_kcal_per_mol": -5.9, "delta_g_kcal_per_mol": -5.1}
{"reaction": "CCOC1CCCC1S(C)=O + water (O) = CCOC1CCCC1SC + hydrogen peroxide (OO)", "type": "reverse of the oxidation of the sulfur atom with hydrogen peroxide", "heat_of_reaction_kcal_per_mol": 53.6, "delta_g_kcal_per_mol": 52.2}
{"reaction": "CCOC1CCCC1(Cl)SC + hydrogen chloride (Cl) = CCOC1CCCC1SC + chlorine (ClCl)", "type": "reverse of the chlorination of a saturated carbon", "heat_of_reaction_kcal_per_mol": 29.9, "delta_g_kcal_per_mol": 29.0}
{"reaction": "CCOC1C(Cl)CCC1SC + hydrogen chloride (Cl) = CCOC1CCCC1SC + chlorine (ClCl)", "type": "reverse of the chlorination of a saturated carbon", "heat_of_reaction_kcal_per_mol": 30.2, "delta_g_kcal_per_mol": 29.6}
{"reaction": "CCCCOC(=O)C12CCCSC1N(CN)C(OCC)CCC2 = CCOC1CCCC2(C(=O)OC3CCC3)CCCSC2N1CN + hydrogen ([H][H])", "type": "reverse of the opening of the four-membered ring with hydrogen", "heat_of_reaction_kcal_per_mol": 29.7, "delta_g_kcal_per_mol": 22.5}
{"reaction": "CCOC1CCCC2(C(=O)OC3CCC3)CCCS(=O)C2N1CN + water (O) = CCOC1CCCC2(C(=O)OC3CCC3)CCCSC2N1CN + hydrogen peroxide (OO)", "type": "reverse of the oxidation of the sulfur atom with hydrogen peroxide", "heat_of_reaction_kcal_per_mol": 51.2, "delta_g_kcal_per_mol": 49.8}
{"reaction": "CCOC1CC(Cl)CC2(C(=O)OC3CCC3)CCCSC2N1CN + hydrogen chloride (Cl) = CCOC1CCCC2(C(=O)OC3CCC3)CCCSC2N1CN + chlorine (ClCl)", "type": "reverse of the chlorination of a saturated carbon", "heat_of_reaction_kcal_per_mol": 33.7, "delta_g_kcal_per_mol": 33.2}
{"reaction": "CCOC1CCCC2(C(=O)O)CCCSC2N1CN + hydroxycyclobutane (OC1CCC1) = CCOC1CCCC2(C(=O)OC3CCC3)CCCSC2N1CN + water (O)", "type": "reverse of the hydrolysis of the C(=O)-O bond", "heat_of_reaction_kcal_per_mol": -2.9, "delta_g_kcal_per_mol": -1.0}
{"reaction": "ClCCOC1CCCC2NSCC21 + hydrogen chloride (Cl) = CCOC1CCCC2NSCC21 + chlorine (ClCl)", "type": "reverse of the chlorination of a saturated carbon", "heat_of_reaction_kcal_per_mol": 27.0, "delta_g_kcal_per_mol": 26.3}
{"reaction": "CCOC1(Cl)CCCC2NSCC21 + hydrogen chloride (Cl) = CCOC1CCCC2NSCC21 + chlorine (ClCl)", "type": "reverse of the chlorination of a saturated carbon", "heat_of_reaction_kcal_per_mol": 35.3, "delta_g_kcal_per_mol": 33.9}
{"reaction": "ethane (CC) + COC1CCCC2NSCC21 = CCOC1CCCC2NSCC21 + methane (C)", "type": "reverse of the exchange of groups with methane", "heat_of_reaction_kcal_per_mol": -6.4, "delta_g_kcal_per_mol": -5.7}